Calculated positions (Å) and forces (kcal/mol/Å, ±0.2), a distorted molecule. Atoms in the order of the SMILES, hydrogens last

**O=CN(COC(F)(F)F)CC(F)(F)F**

Energy above the relaxed shape: 59.7 kcal/mol

19
positions, forces
O -1.133 -2.138 -1.935 7.6 -3.5 0.9
C -1.226 -1.070 -1.427 -62.1 100.9 8.6
N -0.483 -0.573 -0.306 -67.4 50.5 -41.0
C -0.576 0.857 0.108 -6.7 -84.4 -182.1
O 0.462 1.564 -0.693 -47.0 -95.7 -40.9
C 0.629 2.723 -0.303 86.8 145.3 53.5
F 1.574 3.381 -1.033 -12.4 -23.2 -2.3
F -0.370 3.615 -0.236 -21.2 -23.1 -5.4
F 1.153 2.714 0.971 -7.5 1.9 2.2
C 0.534 -1.415 0.043 95.3 32.2 -24.0
C 0.298 -2.079 1.275 -93.0 4.2 87.5
F 1.147 -2.913 1.618 113.4 -50.9 27.1
F -0.806 -2.816 1.297 -45.1 8.0 -18.8
F 0.096 -1.190 2.394 15.7 -13.9 -48.5
H -2.114 -0.150 -1.793 56.4 -59.1 21.4
H -1.510 1.165 -0.328 -11.7 11.5 15.7
H -0.334 1.013 1.029 18.3 15.9 131.5
H 1.501 -0.875 0.138 -10.0 0.8 6.0
H 0.771 -2.058 -0.800 -9.4 -17.3 8.6

Bond to hydrogen, length, relaxed length, force on H away from its neighbour:
C2–H15 1.330 1.099 -84.4
C4–H16 1.076 1.088 7.1
C4–H17 0.965 1.087 132.7
C10–H18 1.112 1.089 -7.8
C10–H19 1.086 1.087 1.5